A molecule relaxed and distorted, computed positions (pm). Atoms in the order of the SMILES, hydrogens last

Cc1ccc(NC(=S)N[C@H]2CO2)cc1

285 zJ higher:
atom x y z
C1 -81.4 405.9 66.8
C2 -74.4 254.6 68.3
C3 32.7 181.9 85.9
C4 38.8 43.9 105.8
C5 -90.5 -31.0 86.2
N6 -93.7 -169.2 90.1
C7 -16.7 -258.2 28.5
S8 -26.2 -421.7 71.1
N9 58.5 -203.5 -71.6
C10 159.7 -277.7 -138.6
C11 239.2 -210.7 -252.5
O12 298.3 -231.4 -118.4
C13 -202.0 42.0 65.0
C14 -206.1 183.8 57.3
H15 -181.5 435.8 25.2
H16 -8.0 442.8 -2.0
H17 -56.6 444.4 164.4
H18 129.7 240.2 107.7
H19 126.5 -11.8 118.3
H20 -158.0 -199.5 159.1
H21 60.1 -110.2 -82.2
H22 140.3 -388.8 -130.1
H23 217.5 -116.8 -276.2
H24 277.9 -283.3 -327.2
H25 -297.2 -10.1 58.2
H26 -289.1 236.3 33.0

Relaxed:
atom x y z
C1 -80.8 404.4 65.1
C2 -83.1 254.4 71.2
C3 34.8 182.3 91.6
C4 33.8 43.8 100.6
C5 -86.1 -26.1 85.9
N6 -90.1 -167.3 96.2
C7 -14.8 -257.7 28.1
S8 -24.2 -419.7 64.7
N9 61.5 -205.7 -71.5
C10 161.5 -278.5 -139.4
C11 235.3 -215.9 -247.9
O12 295.8 -235.2 -118.9
C13 -204.2 44.4 64.9
C14 -202.2 183.3 59.0
H15 -176.6 443.8 31.8
H16 -3.8 439.7 -3.4
H17 -59.4 446.9 163.2
H18 128.5 235.3 102.7
H19 125.4 -10.3 120.5
H20 -156.0 -209.6 159.3
H21 60.7 -105.8 -84.3
H22 145.4 -385.2 -135.0
H23 214.2 -112.5 -272.9
H24 275.9 -276.3 -327.8
H25 -297.0 -9.8 53.0
H26 -294.8 237.0 43.3